Isomers (computed, gas phase, 298.15 K)

C6H12BrNO (±0.4 kcal/mol):

| isomer | enthalpy above the lowest of these (kcal/mol) |
| --- | --- |
| CC(C)C[C@H](Br)C(N)=O | 0.0 |
| CC[C@H](Br)CNC(C)=O | 1.6 |

C5H9BO3 (±0.4 kcal/mol):

| isomer | enthalpy above the lowest of these (kcal/mol) |
| --- | --- |
| C/C=C/C(=O)CB(O)O | 0.0 |
| C=C[C@H](C=O)CB(O)O | 15.6 |
| OC/C=C/C=C/B(O)O | 20.5 |
| C=COC/C=C/B(O)O | 30.6 |
| CC(=O)OBC[C@H]1CO1 | 67.0 |
| COC(=O)CBC(C)=O | 79.0 |

C12H10O2 (±0.2 kcal/mol):

| isomer | enthalpy above the lowest of these (kcal/mol) |
| --- | --- |
| C#CCc1cccc(/C=C/C(=O)O)c1 | 0.0 |
| C#CCc1cccc(/C=C\C(=O)O)c1 | 4.5 |

C7H11NO3 (±0.2 kcal/mol):

| isomer | enthalpy above the lowest of these (kcal/mol) |
| --- | --- |
| O=[N+]([O-])C/C(O)=C/C1CCC1 | 0.0 |
| O=[N+]([O-])C/C(O)=C\C1CCC1 | 1.9 |

C17H13ClN2O4 (±0.3 kcal/mol):

| isomer | enthalpy above the lowest of these (kcal/mol) |
| --- | --- |
| O=C(Oc1cccc2c1[C@H](CCO)[C@H]2Cl)c1cccc2nnoc12 | 0.0 |
| O=C(Oc1cccc2c1[C@H](CCO)[C@@H]2Cl)c1cccc2nnoc12 | 0.7 |

C7H12FNO2 (±0.2 kcal/mol):

| isomer | enthalpy above the lowest of these (kcal/mol) |
| --- | --- |
| O=[N+]([O-])[C@@H]1CC[C@@H](CF)CC1 | 0.0 |
| O=[N+]([O-])[C@@H]1CC[C@H](CF)CC1 | 0.4 |

C5H9NO2S (±0.4 kcal/mol):

| isomer | enthalpy above the lowest of these (kcal/mol) |
| --- | --- |
| CSCC(=O)CC(N)=O | 0.0 |
| CN(CS)C(=O)CC=O | 16.7 |
| CN(CC=O)C(=O)CS | 18.4 |
| COCCC(=O)/N=C\S | 31.6 |

C5H7BrO3 (±0.19 kcal/mol):

| isomer | enthalpy above the lowest of these (kcal/mol) |
| --- | --- |
| CO/C=C/C(=O)OCBr | 0.0 |
| CO/C=C\C(=O)OCBr | 6.5 |